**Geometry (calculated, isolated molecules, Å, at the energy minimum)**

**COc1ccc(/C=C/C=C\C=C/CC(C)=O)cc1, C16H18O2**

36
C16H18O2
C -1.0678 0.7617 -0.5879
H 0.3782 5.2678 -2.3960
H -0.8188 -4.3838 2.9354
H -1.7812 -4.9665 0.6588
H 2.5184 -3.4334 0.7768
H 0.4526 3.0518 1.4265
H 1.6451 -0.6373 -0.9313
H -2.3267 -3.1666 -0.7758
H -0.7335 -1.3605 1.1702
H 0.2609 6.5838 -1.2077
H 3.2087 -1.4154 -0.7065
C -0.4246 1.3078 0.5368
O 1.7507 -0.8217 2.0445
C -0.1325 5.6152 -1.4962
H 2.8930 0.1887 0.0212
C 1.5639 -2.9054 0.8842
H -1.1426 3.5670 -2.5156
C -1.4687 -0.6392 -0.6748
H -0.2070 0.6905 1.3966
C -0.4331 -3.9429 2.0222
C -0.9347 2.9495 -1.6559
H -1.2017 5.7011 -1.6969
H 1.3448 -3.4683 2.9960
C -1.3106 1.6074 -1.6687
C 1.9149 -1.4336 1.0113
C 2.4666 -0.7786 -0.2259
H -1.9818 -0.9215 -1.5899
H -1.8040 1.2113 -2.5474
H 1.0231 -3.0578 -0.0506
C -0.0453 2.6335 0.5635
C 0.8129 -3.4511 2.0536
C -1.6653 -2.9704 0.0611
O 0.1144 4.7527 -0.4034
C -1.2441 -1.5982 0.2447
C -0.2983 3.4653 -0.5325
C -1.3263 -4.0029 0.8594

Rotational constants (GHz): 0.870, 0.205, 0.181

**COc1ccc(/C=C/C=C\C=C\CC(C)=O)cc1, C16H18O2**

36
C16H18O2
C -0.8974 2.2958 0.2342
C -0.9217 3.6008 0.6804
C 4.6471 -4.7467 2.0771
H -0.3068 1.5717 0.7780
C 1.2470 -4.1291 0.3246
H -2.9454 2.5988 -2.4325
C -1.6778 4.5646 0.0042
H -2.0530 6.9344 -1.1782
C -1.6248 0.5344 -1.4162
C -0.9195 -0.5107 -0.9401
H 1.7991 -4.8361 2.2689
C -0.9933 -1.8265 -1.5316
O -1.6299 5.8202 0.5202
C -2.3741 2.8753 -1.5556
C -0.3165 -2.9251 -1.1287
O 3.6615 -5.5056 0.0469
H -0.3620 3.9043 1.5535
H 1.0719 -5.0351 -0.2430
C 0.6176 -2.9972 -0.0236
C -2.4102 4.1987 -1.1189
H -0.2674 -0.3711 -0.0874
C -2.3853 6.8130 -0.1459
C 2.2128 -4.2262 1.4563
C -1.6239 1.9002 -0.9015
C 3.5274 -4.8884 1.0786
H 0.8162 -2.0948 0.5437
H 2.4144 -3.2454 1.8918
H 4.9899 -3.7111 2.0862
H 4.2974 -4.9798 3.0827
H 5.4708 -5.3981 1.8037
H -2.2635 0.3624 -2.2776
H -3.0042 4.9188 -1.6595
H -3.4497 6.5726 -0.1335
H -2.2156 7.7349 0.3997
H -1.6585 -1.9259 -2.3818
H -0.4726 -3.8478 -1.6750

Rotational constants (GHz): 0.973, 0.101, 0.092

**CC(=O)NC[C@H](Cl)c1ccc(C)cc1, C11H14ClNO**

28
C11H14ClNO
C -0.6967 0.0160 -1.6013
H 0.7145 1.5783 -0.0998
H -3.1289 -2.5873 -3.4897
H 1.6415 -0.6368 0.4992
H 2.0585 1.0632 2.8588
N 2.2329 0.7211 1.9316
C -1.8535 -0.6015 0.4073
C -1.5684 -0.7734 -2.3438
H -3.8314 -3.2201 -1.9994
H -4.4761 -1.7533 -2.7241
H -3.5128 -1.9287 0.1613
C -0.8313 0.1098 -0.2197
H 0.6684 -0.6398 1.9800
C -2.5945 -1.4831 -1.7259
H -1.9818 -0.5246 1.4788
Cl -0.6107 1.9522 1.7920
C 4.1801 2.1769 1.9829
H 4.0382 2.1105 3.0590
C 3.2356 1.2938 1.2089
H 0.0978 0.5581 -2.0979
H 4.0262 3.2066 1.6660
C 1.1841 -0.0061 1.2603
C -2.7215 -1.3853 -0.3391
O 3.3596 1.0978 0.0120
H -1.4496 -0.8342 -3.4177
C 0.1779 0.9001 0.5582
C -3.5582 -2.3091 -2.5293
H 5.1999 1.8986 1.7317

Rotational constants (GHz): 1.327, 0.285, 0.254

**CN(C)[C@H]1CO[C@H]([N+](=O)[O-])C1, C6H12N2O3**

23
C6H12N2O3
H -2.5959 -0.1806 -1.0732
H 2.8380 0.9132 1.2502
H -3.1516 -1.3301 0.1609
O 1.5545 2.5394 -1.0780
N -1.0945 -0.9871 0.2033
H -0.8640 -1.8458 -1.7332
H 0.1693 -2.5257 -0.4583
H -1.5517 -2.8997 -0.4816
C -0.8171 -2.1188 -0.6678
H -0.8744 0.9122 1.8388
H -2.6930 0.3047 0.6315
O 3.4519 1.4804 -1.0294
C 1.3013 -0.3183 0.2295
H 1.8132 -0.7552 -0.6234
H 1.3298 -1.0150 1.0675
C -0.3466 1.2527 0.9491
C -2.4526 -0.5201 -0.0362
N 2.3482 1.7580 -0.5874
O 0.9633 1.6854 1.3599
C -0.1489 0.0920 -0.0352
H -0.8611 2.1010 0.5051
C 1.9222 0.9905 0.6742
H -0.2402 0.4667 -1.0665

Rotational constants (GHz): 2.171, 0.696, 0.633

**CO[C@H]1COC[C@H](CNC(C)(C)C)C1, C11H23NO2**

37
C11H23NO2
C -1.8623 -0.9750 2.9447
H 2.8785 0.0640 -2.8825
H 0.0101 1.6539 2.5654
H 0.7405 1.9799 0.2403
H -2.1728 -2.5553 1.5408
O -0.1913 -2.5597 2.0979
H 0.8480 -0.2907 1.3162
C -0.2385 1.5038 -3.1571
C 1.8431 2.5121 -2.2082
H 0.5545 -4.1222 3.1255
C 1.0877 1.2055 -2.4647
H -0.0555 1.9495 -4.1349
C -0.0993 0.1566 1.0005
H -2.0319 -1.5565 3.8482
H -0.5099 -3.0858 4.0871
H 1.3975 -0.6269 -3.5588
H -0.8448 2.2050 -2.5842
C -0.3574 -3.5325 3.1022
H 2.0521 3.0241 -3.1481
H 2.7942 2.3148 -1.7104
C 0.1668 1.1239 -0.1436
H -2.8202 -0.5265 2.6461
H 1.7111 0.0654 -0.9014
H -0.6287 -1.5607 -0.2066
C -0.6798 0.8967 2.1957
H -1.6140 1.3973 1.8979
H -1.9843 -0.5209 0.2282
O -0.9362 0.0323 3.2879
N 0.8296 0.4345 -1.2403
H -1.2030 -4.1912 2.8767
H 1.2642 3.1911 -1.5830
H -0.8049 0.5831 -3.2906
H 2.1427 0.7964 -4.3091
C -1.3735 -1.8436 1.7919
C 1.9271 0.3041 -3.3614
H -0.7867 1.5167 -0.5054
C -1.0529 -0.9633 0.5973

Rotational constants (GHz): 1.361, 0.299, 0.272

**CO[C@H]1CC[C@]2(N)[C@H](NO)[C@@H](CCO)C[C@@]12C(C)=O, C13H24N2O4**

43
C13H24N2O4
C -0.1807 -1.5666 1.4230
H 3.3468 0.1261 0.2320
C -0.5399 -3.0115 1.1418
H 1.5456 0.8982 -1.3076
H 1.1057 2.3385 -0.6629
C -2.4826 2.0167 -1.9160
H -1.6278 -3.0879 1.1273
H 1.8172 -2.2721 0.1901
H -3.3083 2.2855 -2.5749
H -2.2479 2.9103 -1.3271
H -3.3743 0.0936 -1.5993
H -1.0676 2.3003 0.2635
C -0.9453 -0.7418 -0.7642
C -1.8894 0.2847 -0.0708
H -1.4364 -1.7085 -0.8652
C 2.5404 -0.2954 0.8326
C 0.2434 -0.7378 0.1994
C 1.6168 0.8211 1.3998
H -2.4329 -0.2664 0.7056
H 3.2970 -1.6420 -2.8890
H -1.3030 3.1086 2.9786
O -0.2507 -1.1534 2.5612
H -0.1603 -3.3739 0.1905
H -1.2030 0.6203 2.5867
O -1.3946 1.6743 -2.7471
H 3.0045 -0.8669 1.6351
H 4.0363 -1.3740 -1.2965
H -0.6456 -0.4185 -1.7543
H -0.6091 1.6021 -2.1752
C -0.9927 1.3063 0.6992
N 0.7866 1.3957 -0.8556
H 1.3150 0.5979 2.4183
H 3.0769 -2.8402 -1.5932
O 1.9797 -1.0910 -1.4628
O -0.6468 2.4754 2.6817
C -2.9480 0.8963 -0.9925
C 1.6769 -1.2210 -0.0846
C 0.4311 0.7712 0.4465
C 3.1639 -1.7736 -1.8196
H -3.7602 1.2984 -0.3804
H -0.1751 -3.6267 1.9603
N -1.4643 1.4523 2.0679
H 2.1024 1.7954 1.3979

Rotational constants (GHz): 0.466, 0.356, 0.294